Computed tautomeric equilibria (isolated molecules, 298.15 K, ±1.7 kJ/mol):

tautomer A: tautomer B; ΔH (A to B) (kJ/mol); ΔG (A to B) (kJ/mol)
- CP(C)(=O)CC=O: CP(C)(=O)C=CO; -5.5; -0.2
- CC(O)C=CS: CC(O)CC=S; 3.8; 3.8
- CCC1CC=CC(=O)C1: CCC1C=CCC(=O)C1; 13.6; 12.5
- CCC1CC=CC(=O)C1: CCC1C=CCC(O)=C1; 47.1; 46.4
- CCC1CC=CC(=O)C1: CCC1C=C(O)C=CC1; 52.6; 53.2
- CCC1CC=CC(=O)C1: CCC1C=CC=C(O)C1; 45.9; 46.6